Conformers (calculated, isolated molecules, atoms numbered as in the SMILES, hydrogens last, ±0.4 kJ/mol):

**COC[C@H]1NC(=O)[C@H]1C(N)=O**

conformer	shape	ΔE (kJ/mol)
1	C1-O2-C3-C4 -158°; O2-C3-C4-N5 -49°; C6-C8-C9-N10 -33°; C8-C9-N10-H20 179°; hydrogen bond N10-H···O7 2.19 Å	0.0
2	C1-O2-C3-C4 180°; O2-C3-C4-N5 63°; C6-C8-C9-N10 -34°; C8-C9-N10-H20 -179°; hydrogen bond N10-H···O7 2.19 Å	0.6
3	C1-O2-C3-C4 85°; O2-C3-C4-N5 62°; C6-C8-C9-N10 -33°; C8-C9-N10-H20 -179°; hydrogen bond N10-H···O7 2.19 Å	7.6

**CC(=O)[C@H]1CCCN[C@H]2COC[C@H]21**

conformer	shape	ΔE (kJ/mol)
1	C1-C2-C4-C5 70°; hydrogen bond N8-H···O3 2.17 Å	0.0
2	C1-C2-C4-C5 126°; hydrogen bond N8-H···O3 2.10 Å	5.3
3	C1-C2-C4-C5 142°	10.2
4	C1-C2-C4-C5 168°	11.4
5	C1-C2-C4-C5 160°	14.4

**CC(=O)[C@H]1CCCN[C@H]2COC[C@@H]21**

conformer	shape	ΔE (kJ/mol)
1	C1-C2-C4-C5 119°	0.0
2	C1-C2-C4-C5 178°	1.9
3	C1-C2-C4-C5 -48°	3.1
4	C1-C2-C4-C5 -45°	3.2

**CC(=O)[C@H]1CCCN[C@@H]2COC[C@H]21**

conformer	shape	ΔE (kJ/mol)
1	C1-C2-C4-C5 133°	0.0
2	C1-C2-C4-C5 94°	1.9
3	C1-C2-C4-C5 85°	6.6
4	C1-C2-C4-C5 -49°	8.1

**CC(=O)[C@H]1CCCN[C@@H]2COC[C@@H]21**

conformer	shape	ΔE (kJ/mol)
1	C1-C2-C4-C5 83°	0.0
2	C1-C2-C4-C5 -44°	5.0
3	C1-C2-C4-C5 80°	5.6
4	C1-C2-C4-C5 -75°	15.0
5	C1-C2-C4-C5 78°	17.0

**C[C@H](CCC(C)(C)C)C1CC1**

conformer	shape	ΔE (kJ/mol)
1	C1-C2-C3-C4 63°; C2-C3-C4-C5 175°; C3-C4-C5-C6 178°; C1-C2-C9-C10 -153°	0.0
2	C1-C2-C3-C4 174°; C2-C3-C4-C5 -177°; C3-C4-C5-C6 -60°; C1-C2-C9-C10 -146°	0.0
3	C1-C2-C3-C4 -68°; C2-C3-C4-C5 173°; C3-C4-C5-C6 175°; C1-C2-C9-C10 -156°	2.8
4	C1-C2-C3-C4 176°; C2-C3-C4-C5 -177°; C3-C4-C5-C6 -180°; C1-C2-C9-C10 -18°	6.4